Vibrations of CC[C@@H](C)OC(=O)CCCl, C7H13ClO2 (calculated, gas phase, harmonic)

Frequencies (harmonic, cm-1): 36, 46, 71, 92, 105, 130, 203, 214, 229, 264, 278, 358, 415, 464, 498, 597, 688, 773, 788, 804, 849, 908, 966, 985, 1015, 1030, 1057, 1099, 1154, 1159, 1170, 1214, 1216, 1302, 1306, 1309, 1336, 1381, 1407, 1415, 1417, 1422, 1472, 1485, 1498, 1502, 1506, 1510, 1517, 1783, 3040, 3043, 3046, 3070, 3073, 3087, 3113, 3113, 3117, 3125, 3130, 3139, 3176
Zero-point energy: 5.314 eV
Entropy at 298.15 K (vibrations below 60 cm^-1 counted as 60): 463.0 J/(mol K)
Rotational constants (GHz): 2.444, 0.413, 0.381